**Calculated conformers of CN[C@@H]1C[C@@H](/C=C\c2cncc([Si](C)(C)C)c2)C[C@H]2CCCC[C@H]21 (isolated molecules, atoms numbered as in the SMILES, hydrogens last, machine-learned potential, ±0.4 kJ/mol)**

conformer,shape,relative energy (kJ/mol)
1,C1-N2-C3-C4 -160°; C4-C5-C6-C7 -134°; C6-C7-C8-C9 146°; C11-C12-Si13-C14 146°,0.00
2,C1-N2-C3-C4 -161°; C4-C5-C6-C7 -132°; C6-C7-C8-C9 142°; C11-C12-Si13-C14 -22°,1.49
3,C1-N2-C3-C4 -162°; C4-C5-C6-C7 -126°; C6-C7-C8-C9 -43°; C11-C12-Si13-C14 57°,7.50
4,C1-N2-C3-C4 50°; C4-C5-C6-C7 -127°; C6-C7-C8-C9 -42°; C11-C12-Si13-C14 65°,8.64
5,C1-N2-C3-C4 -169°; C4-C5-C6-C7 -110°; C6-C7-C8-C9 43°; C11-C12-Si13-C14 179°,8.82